Conformers, computed (isolated molecules, atoms numbered as in the SMILES, hydrogens last, ±0.4 kJ/mol)

C=CC[C@@H]1C(=O)OC[C@@H]1[Si](C)(C)C

conformer  shape                                                      ΔE (kJ/mol)
1          C1-C2-C3-C4 5°; C2-C3-C4-C5 -169°; C8-C9-Si10-C11 58°      0.00
2          C1-C2-C3-C4 117°; C2-C3-C4-C5 -171°; C8-C9-Si10-C11 174°   0.27
3          C1-C2-C3-C4 -118°; C2-C3-C4-C5 -72°; C8-C9-Si10-C11 -59°   1.19
4          C1-C2-C3-C4 -122°; C2-C3-C4-C5 -66°; C8-C9-Si10-C11 -48°   1.66
5          C1-C2-C3-C4 -133°; C2-C3-C4-C5 -163°; C8-C9-Si10-C11 175°  2.29

C=CC[C@@H]1C(=O)OC[C@H]1[Si](C)(C)C

conformer  shape                                                       ΔE (kJ/mol)
1          C1-C2-C3-C4 118°; C2-C3-C4-C5 64°; C8-C9-Si10-C11 -170°     0.00
2          C1-C2-C3-C4 -97°; C2-C3-C4-C5 72°; C8-C9-Si10-C11 -50°      4.43
3          C1-C2-C3-C4 -117°; C2-C3-C4-C5 -176°; C8-C9-Si10-C11 58°    5.40
4          C1-C2-C3-C4 115°; C2-C3-C4-C5 60°; C8-C9-Si10-C11 178°      6.19
5          C1-C2-C3-C4 -127°; C2-C3-C4-C5 -158°; C8-C9-Si10-C11 -150°  6.48